Conformers, computed (isolated molecules, atoms numbered as in the SMILES, hydrogens last, ±0.4 kJ/mol):

C=C/C=C\[C@@H]1C[C@@H]1c1ccc(F)cc1:

| conformer | shape | energy above the lowest (kJ/mol) |
| --- | --- | --- |
| 1 | C1-C2-C3-C4 -180°; C3-C4-C5-C6 -149°; C6-C7-C8-C9 41° | 0.0 |
| 2 | C1-C2-C3-C4 -180°; C3-C4-C5-C6 139°; C6-C7-C8-C9 -21° | 5.6 |

C=C/C=C\[C@@H]1C[C@H]1c1ccc(F)cc1:

| conformer | shape | energy above the lowest (kJ/mol) |
| --- | --- | --- |
| 1 | C1-C2-C3-C4 -179°; C3-C4-C5-C6 -149°; C6-C7-C8-C9 -49° | 0.0 |
| 2 | C1-C2-C3-C4 179°; C3-C4-C5-C6 -53°; C6-C7-C8-C9 34° | 5.1 |
| 3 | C1-C2-C3-C4 179°; C3-C4-C5-C6 122°; C6-C7-C8-C9 110° | 6.7 |
| 4 | C1-C2-C3-C4 -178°; C3-C4-C5-C6 -65°; C6-C7-C8-C9 134° | 8.5 |
| 5 | C1-C2-C3-C4 -180°; C3-C4-C5-C6 35°; C6-C7-C8-C9 130° | 13.4 |

CNCc1oc(NC(=O)Nc2cccnc2OC)cc1C(N)=O:

| conformer | shape | energy above the lowest (kJ/mol) |
| --- | --- | --- |
| 1 | C1-N2-C3-C4 178°; N2-C3-C4-O5 -116°; O5-C6-N7-C8 96°; C6-N7-C8-O9 -166°; N7-C8-N10-C11 177°; hydrogen bond N22-H···N2 2.01 Å | 0.0 |
| 2 | C1-N2-C3-C4 -178°; N2-C3-C4-O5 117°; O5-C6-N7-C8 63°; C6-N7-C8-O9 159°; N7-C8-N10-C11 -180°; hydrogen bond N22-H···N2 2.02 Å | 2.8 |
| 3 | C1-N2-C3-C4 -178°; N2-C3-C4-O5 -105°; O5-C6-N7-C8 -178°; C6-N7-C8-O9 1°; N7-C8-N10-C11 -179° | 12.9 |
| 4 | C1-N2-C3-C4 63°; N2-C3-C4-O5 63°; O5-C6-N7-C8 31°; C6-N7-C8-O9 166°; N7-C8-N10-C11 -176° | 19.5 |
| 5 | C1-N2-C3-C4 -180°; N2-C3-C4-O5 60°; O5-C6-N7-C8 -176°; C6-N7-C8-O9 0°; N7-C8-N10-C11 179° | 21.5 |

CC(=O)N[C@@H](O)[C@@H](O)C[S@@](C)=O:

| conformer | shape | energy above the lowest (kJ/mol) |
| --- | --- | --- |
| 1 | C1-C2-N4-C5 179°; C2-N4-C5-O6 58°; N4-C5-O6-H18 -61°; N4-C5-C7-O8 -180°; C5-C7-O8-H20 40°; hydrogen bond N4-H···O12 1.82 Å; hydrogen bond O6-H···O3 2.05 Å; hydrogen bond O8-H···O6 2.14 Å | 0.0 |
| 2 | C1-C2-N4-C5 173°; C2-N4-C5-O6 58°; N4-C5-O6-H18 -57°; N4-C5-C7-O8 50°; C5-C7-O8-H20 176°; hydrogen bond O6-H···O3 1.99 Å; hydrogen bond O8-H···O12 1.88 Å | 0.3 |
| 3 | C1-C2-N4-C5 175°; C2-N4-C5-O6 57°; N4-C5-O6-H18 -57°; N4-C5-C7-O8 50°; C5-C7-O8-H20 177°; hydrogen bond O6-H···O3 1.99 Å; hydrogen bond O8-H···O12 1.88 Å | 0.5 |
| 4 | C1-C2-N4-C5 176°; C2-N4-C5-O6 58°; N4-C5-O6-H18 -60°; N4-C5-C7-O8 174°; C5-C7-O8-H20 46°; hydrogen bond N4-H···O12 1.81 Å; hydrogen bond O6-H···O3 2.03 Å; hydrogen bond O8-H···O6 2.27 Å | 8.1 |

CC(=O)N[C@@H](O)[C@@H](O)C[S@](C)=O:

| conformer | shape | energy above the lowest (kJ/mol) |
| --- | --- | --- |
| 1 | C1-C2-N4-C5 173°; C2-N4-C5-O6 58°; N4-C5-O6-H18 -57°; N4-C5-C7-O8 51°; C5-C7-O8-H20 170°; hydrogen bond O6-H···O3 2.00 Å; hydrogen bond O8-H···O12 1.89 Å | 0.0 |
| 2 | C1-C2-N4-C5 -170°; C2-N4-C5-O6 169°; N4-C5-O6-H18 -158°; N4-C5-C7-O8 84°; C5-C7-O8-H20 -42°; hydrogen bond O6-H···O12 1.79 Å; hydrogen bond O8-H···O3 1.77 Å | 2.1 |
| 3 | C1-C2-N4-C5 -172°; C2-N4-C5-O6 172°; N4-C5-O6-H18 -158°; N4-C5-C7-O8 85°; C5-C7-O8-H20 -44°; hydrogen bond O6-H···O12 1.79 Å; hydrogen bond O8-H···O3 1.77 Å | 2.1 |
| 4 | C1-C2-N4-C5 173°; C2-N4-C5-O6 56°; N4-C5-O6-H18 -53°; N4-C5-C7-O8 55°; C5-C7-O8-H20 72°; hydrogen bond O6-H···O3 1.94 Å; hydrogen bond O8-H···O12 1.88 Å | 6.6 |
| 5 | C1-C2-N4-C5 -170°; C2-N4-C5-O6 167°; N4-C5-O6-H18 90°; N4-C5-C7-O8 83°; C5-C7-O8-H20 -43°; hydrogen bond O6-H···O12 1.75 Å; hydrogen bond O8-H···O3 1.76 Å | 7.2 |

CC(=O)N[C@@H](O)[C@H](O)C[S@@](C)=O:

| conformer | shape | energy above the lowest (kJ/mol) |
| --- | --- | --- |
| 1 | C1-C2-N4-C5 -171°; C2-N4-C5-O6 174°; N4-C5-O6-H18 63°; N4-C5-C7-O8 84°; C5-C7-O8-H20 -48°; hydrogen bond O6-H···O12 1.72 Å; hydrogen bond O8-H···O3 1.77 Å | 0.0 |
| 2 | C1-C2-N4-C5 -174°; C2-N4-C5-O6 60°; N4-C5-O6-H18 -62°; N4-C5-C7-O8 -45°; C5-C7-O8-H20 -172°; hydrogen bond O6-H···O3 2.18 Å; hydrogen bond O8-H···O12 1.88 Å | 3.5 |
| 3 | C1-C2-N4-C5 -178°; C2-N4-C5-O6 165°; N4-C5-O6-H18 -161°; N4-C5-C7-O8 -76°; C5-C7-O8-H20 -30°; hydrogen bond O6-H···O12 1.78 Å; hydrogen bond O8-H···O6 2.08 Å | 10.8 |
| 4 | C1-C2-N4-C5 174°; C2-N4-C5-O6 157°; N4-C5-O6-H18 -61°; N4-C5-C7-O8 54°; C5-C7-O8-H20 19°; hydrogen bond N4-H···O12 1.89 Å; hydrogen bond O8-H···O3 1.98 Å | 11.5 |
| 5 | C1-C2-N4-C5 -176°; C2-N4-C5-O6 58°; N4-C5-O6-H18 -60°; N4-C5-C7-O8 -58°; C5-C7-O8-H20 -52°; hydrogen bond O6-H···O3 2.10 Å | 12.5 |